# Computed conformers (isolated molecules, atoms numbered as in the SMILES, hydrogens last, ±0.4 kJ/mol)

## Cl[C@H]1CCN(Br)C1

{"conformer": "1", "shape": "differs in other angles", "relative_energy_kj_per_mol": 0.00}
{"conformer": "2", "shape": "differs in other angles", "relative_energy_kj_per_mol": 0.07}
{"conformer": "3", "shape": "differs in other angles", "relative_energy_kj_per_mol": 2.33}

## F/C=C/Cc1ccncc1

{"conformer": "1", "shape": "C2-C3-C4-C5 -118°; C3-C4-C5-C6 -136°", "relative_energy_kj_per_mol": 0.00}
{"conformer": "2", "shape": "C2-C3-C4-C5 0°; C3-C4-C5-C6 -88°", "relative_energy_kj_per_mol": 0.84}

## F/C=C\Cc1ccncc1

{"conformer": "1", "shape": "C2-C3-C4-C5 -117°; C3-C4-C5-C6 -100°", "relative_energy_kj_per_mol": 0.00}
{"conformer": "2", "shape": "C2-C3-C4-C5 1°; C3-C4-C5-C6 -90°", "relative_energy_kj_per_mol": 11.24}

## O=C(c1nccnn1)[C@H]1CC[C@@H]2CCCC[C@@H]2CC1

{"conformer": "1", "shape": "O1-C2-C3-N4 -28°; O1-C2-C9-C10 -11°; C11 on C12 equatorial; C18 on C17 axial", "relative_energy_kj_per_mol": 0.00}
{"conformer": "2", "shape": "O1-C2-C3-N4 22°; O1-C2-C9-C10 -103°; C11 on C12 equatorial; C18 on C17 axial", "relative_energy_kj_per_mol": 0.65}
{"conformer": "3", "shape": "O1-C2-C3-N4 -32°; O1-C2-C9-C10 -14°; C11 on C12 equatorial; C18 on C17 axial", "relative_energy_kj_per_mol": 4.11}
{"conformer": "4", "shape": "O1-C2-C3-N4 141°; O1-C2-C9-C10 -10°; C11 on C12 equatorial; C18 on C17 axial", "relative_energy_kj_per_mol": 4.43}
{"conformer": "5", "shape": "O1-C2-C3-N4 -16°; O1-C2-C9-C10 -18°", "relative_energy_kj_per_mol": 10.64}